## Isomers, calculated (isolated molecules, 298.15 K)

### C13H24N2 (±1 kJ/mol)

isomer,relative enthalpy (kJ/mol)
C1CC[C@H]2NCC[C@@H]3CCCC[C@@]32NC1,0.0
C1CC[C@H]2NCC[C@H]3CCCC[C@@]32NC1,2.4
C1CC[C@H]2NCC[C@H]3CCCC[C@]32NC1,5.4
C1CC[C@H]2NCC[C@@H]3CCCC[C@]32NC1,30.9

### C5H9NS (±0.7 kJ/mol)

isomer,relative enthalpy (kJ/mol)
NC/C=C/C=C/S,0.0
NC/C=C/C=C\S,0.1
NC/C=C\C=C\S,6.4
NC/C=C\C=C/S,6.8

### C6H8N2O2S (±2 kJ/mol)

isomer,relative enthalpy (kJ/mol)
CSc1c[nH]c(OC(C)=O)n1,0.0
CSc1nc(OC(C)=O)c[nH]1,1.6
COC(=O)c1c[nH]c(SC)n1,2.7
CS(=O)(=O)c1ccc(N)nc1,22.9
CS(=O)(=O)c1cccc(N)n1,26.7
CS(=O)(=O)c1ccnc(N)c1,30.0
CS(=O)(=O)c1cc(N)ccn1,39.9
CS(=O)(=O)c1ncccc1N,45.1
CS(=O)(=O)c1ccc(N)cn1,51.5
Cc1cnc(S(C)(=O)=O)cn1,82.2
C=Cc1nc(S(C)(=O)=O)c[nH]1,96.8
C=Cc1c[nH]c(S(C)(=O)=O)n1,105.0

### C10H15N (±0.9 kJ/mol)

isomer,relative enthalpy (kJ/mol)
CC#C/C=C\C=N\C(C)(C)C,0.0
CC#C/C=C/C=N/C(C)(C)C,0.1
CC#C/C=C/C=N\C(C)(C)C,21.4
CC#C/C=C\C=N/C(C)(C)C,24.5

### C9H7NO (±2 kJ/mol)

isomer,relative enthalpy (kJ/mol)
Oc1ccc2cccnc2c1,0.0
O=Cc1cc2ccccc2[nH]1,7.7
2-(2-furyl)pyridine (c1ccc(-c2ccco2)nc1),80.2
CC#Cc1ccc(CC#N)o1,248.5

### C11H14N4O5 (±1.3 kJ/mol)

isomer,relative enthalpy (kJ/mol)
CN(c1cc(C(N)=O)ccn1)[C@]1(O)CNO[C@@H]1C(=O)O,0.0
CN(c1cc(C(N)=O)ccn1)[C@]1(O)CNO[C@H]1C(=O)O,5.1

### C3H9FOSSi (±1.4 kJ/mol)

isomer,relative enthalpy (kJ/mol)
CS[SiH2]OCCF,0.0
C[S@](=O)[SiH2]CCF,206.7
C[S@](=O)[C@H](F)C[SiH3],235.3

### C10H11FN2O3 (±3 kJ/mol)

isomer,relative enthalpy (kJ/mol)
CN(C[N+](=O)[O-])C(=O)Cc1ccc(F)cc1,0.0
CO/C(CF)=N/Cc1ccc([N+](=O)[O-])cc1,99.8